Relaxed molecules: calculated positions (Å); atoms in the order of the SMILES, hydrogens last

# C[C@@H](C#N)[Si](C)(C)C

atom x y z
C1 1.688 1.004 -1.219
C2 1.076 -0.335 -0.779
C3 2.016 -1.100 0.030
N4 2.732 -1.689 0.725
Si5 -0.541 -0.136 0.214
C6 -1.163 -1.839 0.639
C7 -1.762 0.766 -0.870
C8 -0.165 0.840 1.754
H9 2.595 0.849 -1.800
H10 1.941 1.615 -0.355
H11 0.978 1.554 -1.833
H12 0.840 -0.938 -1.660
H13 -2.084 -1.778 1.222
H14 -0.427 -2.384 1.229
H15 -1.374 -2.420 -0.259
H16 -1.425 1.776 -1.107
H17 -1.929 0.236 -1.809
H18 -2.724 0.851 -0.363
H19 0.176 1.849 1.521
H20 0.609 0.348 2.345
H21 -1.056 0.928 2.378

Bonds of each atom but hydrogen, with their lengths:
C1: C2 1.537, H9 1.088, H10 1.088, H11 1.088
C2: C1 1.537, C3 1.457, Si5 1.908, H12 1.093
C3: C2 1.457, N4 1.159
N4: C3 1.159
Si5: C2 1.908, C6 1.862, C7 1.865, C8 1.862
C6: Si5 1.862, H13 1.092, H14 1.089, H15 1.090
C7: Si5 1.865, H16 1.091, H17 1.091, H18 1.091
C8: Si5 1.862, H19 1.090, H20 1.091, H21 1.091

C2 [C@@H]: H12, C3, Si5 clockwise seen from C1

# CO[P@@](C)(=O)OCC(C)C

atom x y z
C1 3.344 -1.113 -1.206
O2 2.958 0.025 -0.424
P3 1.471 0.541 -0.560
C4 1.519 1.970 0.501
O5 0.983 0.763 -1.921
O6 0.648 -0.566 0.231
C7 -0.668 -0.939 -0.219
C8 -1.735 0.032 0.248
C9 -3.085 -0.431 -0.286
C10 -1.755 0.153 1.765
H11 2.809 -1.998 -0.864
H12 3.135 -0.934 -2.258
H13 4.408 -1.247 -1.052
H14 2.166 2.722 0.058
H15 1.891 1.697 1.485
H16 0.512 2.373 0.590
H17 -0.661 -1.006 -1.306
H18 -0.844 -1.928 0.205
H19 -1.507 1.008 -0.191
H20 -3.085 -0.488 -1.374
H21 -3.874 0.254 0.018
H22 -3.333 -1.419 0.108
H23 -2.508 0.873 2.083
H24 -0.789 0.470 2.154
H25 -1.999 -0.810 2.218

Bonds of each atom but hydrogen, with their lengths:
C1: O2 1.434, H11 1.089, H12 1.087, H13 1.083
O2: C1 1.434, P3 1.580
P3: O2 1.580, C4 1.780, O5 1.463, O6 1.590
C4: P3 1.780, H14 1.086, H15 1.087, H16 1.088
O5: P3 1.463
O6: P3 1.590, C7 1.440
C7: O6 1.440, C8 1.516, H17 1.089, H18 1.090
C8: C7 1.516, C9 1.524, C10 1.522, H19 1.094
C9: C8 1.524, H20 1.089, H21 1.088, H22 1.092
C10: C8 1.522, H23 1.089, H24 1.089, H25 1.092

# C(=C\[C@@H]1C[C@H]1c1ccncc1)/c1ccccc1

atom x y z
C1 -0.451 -1.135 -1.149
C2 -0.272 -0.879 0.153
C3 0.964 -0.317 0.714
C4 1.348 -0.626 2.132
C5 0.860 0.754 1.791
C6 1.786 1.904 1.770
C7 3.138 1.781 1.446
C8 3.942 2.911 1.438
N9 3.508 4.142 1.726
C10 2.215 4.255 2.036
C11 1.329 3.186 2.070
C12 -1.665 -1.690 -1.758
C13 -2.647 -2.355 -1.016
C14 -3.792 -2.844 -1.631
C15 -3.975 -2.687 -3.002
C16 -3.001 -2.041 -3.753
C17 -1.857 -1.551 -3.135
H18 0.354 -0.896 -1.837
H19 -1.073 -1.074 0.861
H20 1.777 -0.177 0.012
H21 0.682 -1.262 2.697
H22 2.397 -0.737 2.363
H23 -0.149 0.995 2.101
H24 3.572 0.821 1.201
H25 4.991 2.825 1.188
H26 1.869 5.253 2.270
H27 0.292 3.353 2.330
H28 -2.509 -2.506 0.046
H29 -4.537 -3.359 -1.042
H30 -4.864 -3.073 -3.479
H31 -3.132 -1.918 -4.819
H32 -1.101 -1.047 -3.724

Bonds of each atom but hydrogen, with their lengths:
C1: C2 1.339, C12 1.467, H18 1.086
C2: C1 1.339, C3 1.469, H19 1.087
C3: C2 1.469, C4 1.501, C5 1.522, H20 1.083
C4: C3 1.501, C5 1.503, H21 1.080, H22 1.080
C5: C3 1.522, C4 1.503, C6 1.477, H23 1.083
C6: C5 1.477, C7 1.396, C11 1.394
C7: C6 1.396, C8 1.387, H24 1.082
C8: C7 1.387, N9 1.337, H25 1.082
N9: C8 1.337, C10 1.334
C10: N9 1.334, C11 1.389, H26 1.082
C11: C6 1.394, C10 1.389, H27 1.082
C12: C1 1.467, C13 1.399, C17 1.397
C13: C12 1.399, C14 1.389, H28 1.082
C14: C13 1.389, C15 1.392, H29 1.080
C15: C14 1.392, C16 1.389, H30 1.080
C16: C15 1.389, C17 1.390, H31 1.081
C17: C12 1.397, C16 1.390, H32 1.083

C1=C2 E: C12 and C3 on opposite sides

# CC(=O)Nc1ccc(C(=O)O)s1

atom x y z
C1 0.827 2.516 2.803
C2 0.770 1.299 1.918
O3 1.462 0.315 2.082
N4 -0.118 1.383 0.877
C5 -0.308 0.397 -0.083
C6 -1.188 0.498 -1.137
C7 -1.172 -0.656 -1.946
C8 -0.286 -1.599 -1.494
C9 -0.053 -2.896 -2.123
O10 -0.608 -3.291 -3.118
O11 0.871 -3.629 -1.462
S12 0.545 -1.095 -0.068
H13 -0.159 2.946 2.966
H14 1.266 2.232 3.753
H15 1.459 3.270 2.336
H16 -0.674 2.215 0.783
H17 -1.811 1.362 -1.310
H18 -1.776 -0.807 -2.826
H19 0.953 -4.457 -1.950

Bonds of each atom but hydrogen, with their lengths:
C1: C2 1.506, H13 1.088, H14 1.084, H15 1.089
C2: C1 1.506, O3 1.214, N4 1.371
O3: C2 1.214
N4: C2 1.371, C5 1.389, H16 1.005
C5: N4 1.389, C6 1.377, S12 1.719
C6: C5 1.377, C7 1.409, H17 1.079
C7: C6 1.409, C8 1.371, H18 1.078
C8: C7 1.371, C9 1.460, S12 1.726
C9: C8 1.460, O10 1.206, O11 1.352
O10: C9 1.206
O11: C9 1.352, H19 0.965
S12: C5 1.719, C8 1.726

# Cc1ccc(-c2ccc(N(C)C)s2)cc1

atom x y z
C1 -2.933 -3.795 -2.991
C2 -2.200 -2.803 -2.134
C3 -1.731 -1.598 -2.653
C4 -1.074 -0.674 -1.849
C5 -0.852 -0.932 -0.495
C6 -0.174 0.033 0.370
C7 -0.261 0.176 1.726
C8 0.552 1.217 2.252
C9 1.251 1.882 1.277
N10 2.063 3.000 1.405
C11 3.187 3.087 0.491
C12 2.396 3.342 2.774
S13 0.930 1.199 -0.286
C14 -1.307 -2.150 0.025
C15 -1.974 -3.060 -0.780
H16 -2.554 -4.804 -2.832
H17 -2.826 -3.553 -4.047
H18 -3.997 -3.802 -2.755
H19 -1.891 -1.374 -3.699
H20 -0.744 0.265 -2.276
H21 -0.904 -0.439 2.338
H22 0.603 1.463 3.301
H23 3.940 2.313 0.680
H24 2.842 2.991 -0.536
H25 3.650 4.066 0.601
H26 1.485 3.512 3.342
H27 2.973 4.263 2.771
H28 2.979 2.557 3.271
H29 -1.119 -2.390 1.062
H30 -2.314 -3.995 -0.353

Bonds of each atom but hydrogen, with their lengths:
C1: C2 1.502, H16 1.089, H17 1.089, H18 1.090
C2: C1 1.502, C3 1.393, C15 1.397
C3: C2 1.393, C4 1.390, H19 1.082
C4: C3 1.390, C5 1.396, H20 1.083
C5: C4 1.396, C6 1.463, C14 1.400
C6: C5 1.463, C7 1.366, S13 1.735
C7: C6 1.366, C8 1.422, H21 1.080
C8: C7 1.422, C9 1.372, H22 1.079
C9: C8 1.372, N10 1.388, S13 1.736
N10: C9 1.388, C11 1.451, C12 1.450
C11: N10 1.451, H23 1.096, H24 1.088, H25 1.089
C12: N10 1.450, H26 1.087, H27 1.087, H28 1.097
S13: C6 1.735, C9 1.736
C14: C5 1.400, C15 1.386, H29 1.081
C15: C2 1.397, C14 1.386, H30 1.083

# FC(F)(F)C(=S)Cc1ccco1

atom x y z
F1 2.362 0.977 -0.207
C2 2.115 0.175 0.838
F3 1.248 0.806 1.634
F4 3.250 0.032 1.505
C5 1.528 -1.154 0.366
S6 1.880 -2.522 1.137
C7 0.590 -1.052 -0.814
C8 -0.595 -0.201 -0.524
C9 -1.030 0.991 -1.000
C10 -2.242 1.286 -0.297
C11 -2.442 0.251 0.553
O12 -1.447 -0.670 0.431
H13 0.284 -2.062 -1.080
H14 1.124 -0.613 -1.656
H15 -0.542 1.588 -1.750
H16 -2.874 2.147 -0.410
H17 -3.204 0.021 1.273

Bonds of each atom but hydrogen, with their lengths:
F1: C2 1.340
C2: F1 1.340, F3 1.335, F4 1.324, C5 1.528
F3: C2 1.335
F4: C2 1.324
C5: C2 1.528, S6 1.609, C7 1.511
S6: C5 1.609
C7: C5 1.511, C8 1.487, H13 1.088, H14 1.089
C8: C7 1.487, C9 1.355, O12 1.363
C9: C8 1.355, C10 1.432, H15 1.076
C10: C9 1.432, C11 1.354, H16 1.074
C11: C10 1.354, O12 1.361, H17 1.073
O12: C8 1.363, C11 1.361

# OB(O)OCc1ccc(Cl)cc1

atom x y z
O1 0.412 -3.428 -1.585
B2 -0.058 -2.604 -0.603
O3 0.418 -2.735 0.671
O4 -1.004 -1.671 -0.899
C5 -1.464 -0.776 0.115
C6 -0.586 0.439 0.207
C7 -0.698 1.458 -0.737
C8 0.127 2.574 -0.683
C9 1.070 2.665 0.332
Cl10 2.099 4.056 0.412
C11 1.200 1.664 1.285
C12 0.369 0.552 1.213
H13 0.006 -3.238 -2.432
H14 1.064 -3.440 0.729
H15 -2.475 -0.492 -0.171
H16 -1.500 -1.288 1.075
H17 -1.437 1.380 -1.524
H18 0.043 3.367 -1.412
H19 1.941 1.759 2.065
H20 0.471 -0.241 1.941

Bonds of each atom but hydrogen, with their lengths:
O1: B2 1.365, H13 0.958
B2: O1 1.365, O3 1.366, O4 1.361
O3: B2 1.366, H14 0.958
O4: B2 1.361, C5 1.429
C5: O4 1.429, C6 1.502, H15 1.088, H16 1.089
C6: C5 1.502, C7 1.394, C12 1.392
C7: C6 1.394, C8 1.389, H17 1.082
C8: C7 1.389, C9 1.388, H18 1.080
C9: C8 1.388, Cl10 1.732, C11 1.388
Cl10: C9 1.732
C11: C9 1.388, C12 1.390, H19 1.080
C12: C6 1.392, C11 1.390, H20 1.081

# O=C(CO)OO

atom x y z
O1 -0.341 -0.564 1.226
C2 0.138 0.045 0.300
C3 -0.358 -0.027 -1.121
O4 -1.168 -1.153 -1.301
O5 1.161 0.895 0.429
O6 1.559 1.006 1.807
H7 0.489 -0.077 -1.802
H8 -0.898 0.904 -1.320
H9 -1.527 -1.392 -0.441
H10 0.947 0.364 2.223

Bonds of each atom but hydrogen, with their lengths:
O1: C2 1.207
C2: O1 1.207, C3 1.507, O5 1.336
C3: C2 1.507, O4 1.399, H7 1.088, H8 1.095
O4: C3 1.399, H9 0.962
O5: C2 1.336, O6 1.439
O6: O5 1.439, H10 0.980